Conformers (computed, gas phase, atoms numbered as in the SMILES, hydrogens last, ±0.1 kcal/mol)

**C=C[C@H](C[C@@H](C=C)c1ccc(C#N)cc1)C(=O)O**

conformer,shape,ΔE (kcal/mol)
1,C1-C2-C3-C4 -121°; C2-C3-C4-C5 177°; C3-C4-C5-C6 175°; C4-C5-C6-C7 3°; C4-C5-C8-C9 -75°,0.00
2,C1-C2-C3-C4 -120°; C2-C3-C4-C5 -180°; C3-C4-C5-C6 -179°; C4-C5-C6-C7 -114°; C4-C5-C8-C9 -60°,0.19
3,C1-C2-C3-C4 -119°; C2-C3-C4-C5 177°; C3-C4-C5-C6 176°; C4-C5-C6-C7 -115°; C4-C5-C8-C9 -65°,0.25
4,C1-C2-C3-C4 -113°; C2-C3-C4-C5 68°; C3-C4-C5-C6 65°; C4-C5-C6-C7 -120°; C4-C5-C8-C9 -59°,0.60
5,C1-C2-C3-C4 -124°; C2-C3-C4-C5 163°; C3-C4-C5-C6 58°; C4-C5-C6-C7 -115°; C4-C5-C8-C9 -61°,0.75

**C=C[C@@H](C[C@@H](C=C)C(=O)O)c1ccc(C#N)cc1**

conformer,shape,ΔE (kcal/mol)
1,C1-C2-C3-C4 -129°; C2-C3-C4-C5 -175°; C3-C4-C5-C6 62°; C4-C5-C6-C7 -116°; C4-C5-C8-O9 -82°,0.00
2,C1-C2-C3-C4 114°; C2-C3-C4-C5 -62°; C3-C4-C5-C6 178°; C4-C5-C6-C7 -122°; C4-C5-C8-O9 -33°,0.31
3,C1-C2-C3-C4 108°; C2-C3-C4-C5 -66°; C3-C4-C5-C6 178°; C4-C5-C6-C7 -120°; C4-C5-C8-O9 114°,0.76
4,C1-C2-C3-C4 -130°; C2-C3-C4-C5 -174°; C3-C4-C5-C6 158°; C4-C5-C6-C7 -122°; C4-C5-C8-O9 -52°,0.79
5,C1-C2-C3-C4 115°; C2-C3-C4-C5 -180°; C3-C4-C5-C6 158°; C4-C5-C6-C7 -121°; C4-C5-C8-O9 -49°,0.80

**C=C[C@@H](C[C@@H](C=C)C(N)=O)c1ccc(C#N)cc1**

conformer,shape,ΔE (kcal/mol)
1,C1-C2-C3-C4 -130°; C2-C3-C4-C5 -176°; C3-C4-C5-C6 62°; C4-C5-C6-C7 -123°; C4-C5-C8-N9 -156°,0.00
2,C1-C2-C3-C4 -2°; C2-C3-C4-C5 178°; C3-C4-C5-C6 -82°; C4-C5-C6-C7 -118°; C4-C5-C8-N9 -157°,1.44
3,C1-C2-C3-C4 -8°; C2-C3-C4-C5 -74°; C3-C4-C5-C6 172°; C4-C5-C6-C7 6°; C4-C5-C8-N9 155°,1.90
4,C1-C2-C3-C4 105°; C2-C3-C4-C5 -68°; C3-C4-C5-C6 175°; C4-C5-C6-C7 136°; C4-C5-C8-N9 -62°,2.69

**C=C[C@H](C[C@@H](C=C)c1ccc(C)cc1)B(O)O**

conformer,shape,ΔE (kcal/mol)
1,C1-C2-C3-C4 -135°; C2-C3-C4-C5 63°; C3-C4-C5-C6 64°; C4-C5-C6-C7 -115°; C4-C5-C8-C9 123°,0.00
2,C1-C2-C3-C4 -128°; C2-C3-C4-C5 170°; C3-C4-C5-C6 -64°; C4-C5-C6-C7 -116°; C4-C5-C8-C9 80°,3.64
3,C1-C2-C3-C4 -126°; C2-C3-C4-C5 63°; C3-C4-C5-C6 66°; C4-C5-C6-C7 -114°; C4-C5-C8-C9 -61°,4.81
4,C1-C2-C3-C4 -118°; C2-C3-C4-C5 68°; C3-C4-C5-C6 72°; C4-C5-C6-C7 9°; C4-C5-C8-C9 -84°,5.14
5,C1-C2-C3-C4 -135°; C2-C3-C4-C5 77°; C3-C4-C5-C6 175°; C4-C5-C6-C7 -114°; C4-C5-C8-C9 -60°,6.40

**C=C[C@H](C[C@@H](C=C)c1ccc(C)cc1)C(=C)C**

conformer,shape,ΔE (kcal/mol)
1,C1-C2-C3-C4 4°; C2-C3-C4-C5 177°; C3-C4-C5-C6 178°; C4-C5-C6-C7 -113°; C4-C5-C8-C9 125°,0.00
2,C1-C2-C3-C4 -119°; C2-C3-C4-C5 176°; C3-C4-C5-C6 -179°; C4-C5-C6-C7 1°; C4-C5-C8-C9 -72°,0.16
3,C1-C2-C3-C4 -121°; C2-C3-C4-C5 68°; C3-C4-C5-C6 67°; C4-C5-C6-C7 -116°; C4-C5-C8-C9 126°,1.33
4,C1-C2-C3-C4 7°; C2-C3-C4-C5 77°; C3-C4-C5-C6 74°; C4-C5-C6-C7 7°; C4-C5-C8-C9 -72°,1.67
5,C1-C2-C3-C4 1°; C2-C3-C4-C5 177°; C3-C4-C5-C6 -176°; C4-C5-C6-C7 -113°; C4-C5-C8-C9 117°,1.83

**C=C[C@H](C[C@@H](C=C)c1ccc(C)cc1)C(=O)OC**

conformer,shape,ΔE (kcal/mol)
1,C1-C2-C3-C4 -121°; C2-C3-C4-C5 -180°; C3-C4-C5-C6 179°; C4-C5-C6-C7 -112°; C4-C5-C8-C9 -63°,0.00
2,C1-C2-C3-C4 -122°; C2-C3-C4-C5 166°; C3-C4-C5-C6 61°; C4-C5-C6-C7 -117°; C4-C5-C8-C9 -62°,0.50
3,C1-C2-C3-C4 -113°; C2-C3-C4-C5 67°; C3-C4-C5-C6 63°; C4-C5-C6-C7 -120°; C4-C5-C8-C9 120°,0.60
4,C1-C2-C3-C4 4°; C2-C3-C4-C5 177°; C3-C4-C5-C6 176°; C4-C5-C6-C7 3°; C4-C5-C8-C9 -73°,1.02
5,C1-C2-C3-C4 -116°; C2-C3-C4-C5 73°; C3-C4-C5-C6 72°; C4-C5-C6-C7 8°; C4-C5-C8-C9 -79°,1.24